**Conformers of CC(=O)n1c(C=O)nnc1COCc1nc(Cl)cc(Cl)c1N, calculated (gas phase, atoms numbered as in the SMILES, hydrogens last, ±0.4 kJ/mol)**

conformer  shape                                                                                                                                                                relative energy (kJ/mol)
1          C1-C2-N4-C5 48°; N4-C5-C6-O7 4°; N9-C10-C11-O12 -122°; C10-C11-O12-C13 65°; C11-O12-C13-C14 -148°; hydrogen bond N22-H···O12 2.15 Å                                  0.0
2          C1-C2-N4-C5 24°; N4-C5-C6-O7 4°; N9-C10-C11-O12 110°; C10-C11-O12-C13 -76°; C11-O12-C13-C14 71°; hydrogen bond N22-H···O12 2.10 Å                                    0.4
3          C1-C2-N4-C5 26°; N4-C5-C6-O7 6°; N9-C10-C11-O12 -17°; C10-C11-O12-C13 146°; C11-O12-C13-C14 -69°; hydrogen bond N22-H···O12 2.15 Å                                   4.5
4          C1-C2-N4-C5 -45°; N4-C5-C6-O7 -3°; N9-C10-C11-O12 98°; C10-C11-O12-C13 -75°; C11-O12-C13-C14 -69°; hydrogen bond N22-H···N9 2.07 Å                                   5.2
5          C1-C2-N4-C5 28°; N4-C5-C6-O7 5°; N9-C10-C11-O12 106°; C10-C11-O12-C13 -65°; C11-O12-C13-C14 177°; hydrogen bond N22-H···O3 2.26 Å; hydrogen bond N22-H···O12 2.09 Å  5.2